Enthalpies of isomers (calculated, isolated molecules, 298.15 K, machine-learned potential, ±0.3 kcal/mol)

C10H19NO:

isomer	enthalpy above the lowest of these (kcal/mol)
OCC[C@]12CCC[C@@H]1CNCC2	3.4
OCC[C@]12CCC[C@H]1CNCC2	0.0

C5H3NO2:

isomer	enthalpy above the lowest of these (kcal/mol)
N#C[C@H]1C=C1C(=O)O	23.3
N#CCC(=C=O)C=O	0.0
C#CC1=C[C@H]1[N+](=O)[O-]	123.1
[O-][N+]#Cc1ccco1	45.3
N#CC1=C[C@H]1C(=O)O	20.9
N#CC=C=CC(=O)O	3.4

C4H3F3:

isomer	enthalpy above the lowest of these (kcal/mol)
FC(F)(F)C1=CC1	23.3
FCC#CC(F)F	21.9
FC(F)(F)C1C=C1	17.3
FC=C=CC(F)F	18.8
FC1=C[C@H]1C(F)F	37.8
C#CCC(F)(F)F	0.0
C=C=CC(F)(F)F	1.6
CC#CC(F)(F)F	3.1

C17H32N4O:

isomer	enthalpy above the lowest of these (kcal/mol)
CC(=O)N[C@H]1NC[C@H]2C[C@@H](N(C)C)C[C@@]23C[C@@H](N(C)C)C[C@H]13	26.3
CC(=O)N[C@H]1NC[C@H]2C[C@H](N(C)C)C[C@]23C[C@@H](N(C)C)C[C@H]13	1.1
CC(=O)N[C@H]1NC[C@H]2C[C@@H](N(C)C)C[C@@]23C[C@H](N(C)C)C[C@H]13	25.8
CC(=O)N[C@H]1NC[C@H]2C[C@@H](N(C)C)C[C@]23C[C@@H](N(C)C)C[C@H]13	0.0